# Computed heats of reaction (gas phase, 298.15 K, ±0.03 eV)

reaction: type | reaction enthalpy (eV)
Cc1ccc(COC(=O)OC[SiH3])cc1 + nitric acid (O[N+](=O)[O-]) → Cc1ccc(COC(=O)OC[SiH3])c([N+](=O)[O-])c1 + water (O): nitration of the aromatic ring with nitric acid | -1.208
Cc1ccc(COC(=O)OC[SiH3])cc1 + chlorine (ClCl) → O=C(OC[SiH3])OCc1ccc(CCl)cc1 + hydrogen chloride (Cl): chlorination of a saturated carbon | -1.174
Cc1ccc(COC(=O)OC[SiH3])cc1 + nitric acid (O[N+](=O)[O-]) → Cc1ccc(COC(=O)OC[SiH3])cc1[N+](=O)[O-] + water (O): nitration of the aromatic ring with nitric acid | -1.232
Cc1ccc(COC(=O)OC[SiH3])cc1 + water (O) → Cc1ccc(COC(=O)O)cc1 + OC[SiH3]: hydrolysis of the C(=O)-O bond | 0.198
Cc1ccc(COC(=O)OC[SiH3])cc1 + chlorine (ClCl) → Cc1ccc(COC(=O)OC[SiH3])cc1Cl + hydrogen chloride (Cl): chlorination of the aromatic ring | -1.307
Cc1ccc(COC(=O)OC[SiH3])cc1 + chlorine (ClCl) → Cc1ccc(COC(=O)OC[SiH3])c(Cl)c1 + hydrogen chloride (Cl): chlorination of the aromatic ring | -1.274
Cc1ccc(COC(=O)OC[SiH3])cc1 + methane (C) → COC(=O)OC[SiH3] + Cc1ccc(C)cc1: exchange of groups with methane | 0.192
Cc1ccc(COC(=O)OC[SiH3])cc1 + chlorine (ClCl) → Cc1ccc(COC(=O)OC([SiH3])Cl)cc1 + hydrogen chloride (Cl): chlorination of a saturated carbon | -1.266
CCc1cccc(C(=O)NCC=O)c1 + nitric acid (O[N+](=O)[O-]) → CCc1cccc(C(=O)NCC=O)c1[N+](=O)[O-] + water (O): nitration of the aromatic ring with nitric acid | -1.059
CCc1cccc(C(=O)NCC=O)c1 + chlorine (ClCl) → O=CCNC(=O)c1cccc(CCCl)c1 + hydrogen chloride (Cl): chlorination of a saturated carbon | -1.243
CCc1cccc(C(=O)NCC=O)c1 + hydrogen cyanide (C#N) → CCc1cccc(C(=O)NCC(O)C#N)c1: addition of hydrogen cyanide to the carbonyl group | -0.681
CCc1cccc(C(=O)NCC=O)c1 + chlorine (ClCl) → CCc1cc(Cl)cc(C(=O)NCC=O)c1 + hydrogen chloride (Cl): chlorination of the aromatic ring | -1.266
CCc1cccc(C(=O)NCC=O)c1 + hydroxylamine (NO) → CCc1cccc(C(=O)NCC=NO)c1 + water (O): oxime formation | -0.518
CCc1cccc(C(=O)NCC=O)c1 + hydrogen ([H][H]) → CCc1cccc(C(=O)NCCO)c1: hydrogenation of the C=O bond | -0.788
CCc1cccc(C(=O)NCC=O)c1 + water (O) → CCc1cccc(C(=O)O)c1 + NCC=O: hydrolysis of the C(=O)-N bond | 0.246
CCc1cccc(C(=O)NCC=O)c1 + methanol (CO) → CCc1cccc(C(=O)NCC(O)OC)c1: addition of methanol to the carbonyl group | -0.607
O=NOCC(O)CF + chlorine (ClCl) → O=NOCC(O)(Cl)CF + hydrogen chloride (Cl): chlorination of a saturated carbon | -1.405
O=NOCC(O)CF + methane (C) → CC(O)CF + methyl nitrite (CON=O): exchange of groups with methane | 0.156
O=NOCC(O)CF + chlorine (ClCl) → O=NOC(Cl)C(O)CF + hydrogen chloride (Cl): chlorination of a saturated carbon | -1.310
O=NOCC(O)CF → O=NOCC=CF + water (O): loss of water | 0.502
O=NOCC(O)CF + methane (C) → CCF + O=NOCCO: exchange of groups with methane | 0.205
O=NOCC(O)CF + water (O) → OCC(O)CF + O=NO: hydrolysis of the nitrite | 0.136
O=NOCC(O)CF → O=NOC=CCF + water (O): loss of water | 0.441
O=NOCC(O)CF → O=NOCC(=O)CF + hydrogen ([H][H]): loss of hydrogen from the alcohol | 0.857
O=C(CCl)Nc1ncc[nH]1 + methane (C) → chloroethane (CCCl) + O=CNc1ncc[nH]1: exchange of groups with methane | 0.278
O=C(CCl)Nc1ncc[nH]1 + chlorine (ClCl) → O=C(CCl)Nc1ncc(Cl)[nH]1 + hydrogen chloride (Cl): chlorination of the aromatic ring | -1.105
O=C(CCl)Nc1ncc[nH]1 + water (O) → Nc1ncc[nH]1 + O=C(O)CCl: hydrolysis of the C(=O)-N bond | 0.434
O=C(CCl)Nc1ncc[nH]1 + nitric acid (O[N+](=O)[O-]) → O=C(CCl)Nc1ncc([N+](=O)[O-])[nH]1 + water (O): nitration of the aromatic ring with nitric acid | -1.200
O=C(CCl)Nc1ncc[nH]1 + nitric acid (O[N+](=O)[O-]) → O=C(CCl)Nc1nc([N+](=O)[O-])c[nH]1 + water (O): nitration of the aromatic ring with nitric acid | -1.211
O=C(CCl)Nc1ncc[nH]1 + methane (C) → CC(=O)Nc1ncc[nH]1 + chloromethane (CCl): exchange of groups with methane | 0.074
O=C(CCl)Nc1ncc[nH]1 + water (O) → O=C(CO)Nc1ncc[nH]1 + hydrogen chloride (Cl): exchange of chlorine for hydroxyl | 0.160
O=C(CCl)Nc1ncc[nH]1 + chlorine (ClCl) → O=C(CCl)Nc1nc(Cl)c[nH]1 + hydrogen chloride (Cl): chlorination of the aromatic ring | -1.187
NC(=O)CC1CCC(CCO)NC1 + methane (C) → CCC1CCC(CCO)NC1 + formamide (NC=O): exchange of groups with methane | 0.398
NC(=O)CC1CCC(CCO)NC1 → NC(=O)CC1CCC(CC=O)NC1 + hydrogen ([H][H]): loss of hydrogen from the alcohol | 0.752
NC(=O)CC1CCC(CCO)NC1 + water (O) → ammonia (N) + O=C(O)CC1CCC(CCO)NC1: hydrolysis of the C(=O)-N bond | 0.143
NC(=O)CC1CCC(CCO)NC1 + methane (C) → CCC1CCC(CC(N)=O)CN1 + methanol (CO): exchange of groups with methane | 0.280
NC(=O)CC1CCC(CCO)NC1 + chlorine (ClCl) → NC(=O)CC1CCC(Cl)(CCO)NC1 + hydrogen chloride (Cl): chlorination of a saturated carbon | -1.696
NC(=O)CC1CCC(CCO)NC1 → C=CC1CCC(CC(N)=O)CN1 + water (O): loss of water | 0.440
NC(=O)CC1CCC(CCO)NC1 + chlorine (ClCl) → NC(=O)C(Cl)C1CCC(CCO)NC1 + hydrogen chloride (Cl): chlorination of a saturated carbon | -1.307
CC(=O)c1cc(CO)n[nH]1 + hydroxylamine (NO) → CC(=NO)c1cc(CO)n[nH]1 + water (O): oxime formation | -0.488
CC(=O)c1cc(CO)n[nH]1 + water (O) → CC(O)(O)c1cc(CO)n[nH]1: hydration of the carbonyl group | -0.093
CC(=O)c1cc(CO)n[nH]1 + nitric acid (O[N+](=O)[O-]) → CC(=O)c1[nH]nc(CO)c1[N+](=O)[O-] + water (O): nitration of the aromatic ring with nitric acid | -1.078
CC(=O)c1cc(CO)n[nH]1 + chlorine (ClCl) → CC(=O)c1cc(C(O)Cl)n[nH]1 + hydrogen chloride (Cl): chlorination of a saturated carbon | -1.433
CC(=O)c1cc(CO)n[nH]1 + hydrogen ([H][H]) → CC(O)c1cc(CO)n[nH]1: hydrogenation of the C=O bond | -0.478
CC(=O)c1cc(CO)n[nH]1 + methane (C) → acetaldehyde (CC=O) + Cc1cc(CO)n[nH]1: exchange of groups with methane | 0.470
CC(=O)c1cc(CO)n[nH]1 + methanol (CO) → COC(C)(O)c1cc(CO)n[nH]1: addition of methanol to the carbonyl group | -0.282
CC(=O)c1cc(CO)n[nH]1 + chlorine (ClCl) → O=C(CCl)c1cc(CO)n[nH]1 + hydrogen chloride (Cl): chlorination of a saturated carbon | -1.006
CN(C)c1cccc2cc(C(F)(F)F)[nH]c12 + chlorine (ClCl) → CN(CCl)c1cccc2cc(C(F)(F)F)[nH]c12 + hydrogen chloride (Cl): chlorination of a saturated carbon | -1.416
CN(C)c1cccc2cc(C(F)(F)F)[nH]c12 + chlorine (ClCl) → CN(C)c1ccc(Cl)c2cc(C(F)(F)F)[nH]c12 + hydrogen chloride (Cl): chlorination of the aromatic ring | -1.284
CN(C)c1cccc2cc(C(F)(F)F)[nH]c12 + nitric acid (O[N+](=O)[O-]) → CN(C)c1cccc2c([N+](=O)[O-])c(C(F)(F)F)[nH]c12 + water (O): nitration of the aromatic ring with nitric acid | -1.115
CN(C)c1cccc2cc(C(F)(F)F)[nH]c12 + chlorine (ClCl) → CN(C)c1c(Cl)ccc2cc(C(F)(F)F)[nH]c12 + hydrogen chloride (Cl): chlorination of the aromatic ring | -1.170
CN(C)c1cccc2cc(C(F)(F)F)[nH]c12 + nitric acid (O[N+](=O)[O-]) → CN(C)c1ccc([N+](=O)[O-])c2cc(C(F)(F)F)[nH]c12 + water (O): nitration of the aromatic ring with nitric acid | -1.352
CN(C)c1cccc2cc(C(F)(F)F)[nH]c12 + methane (C) → Cc1cc2cccc(N(C)C)c2[nH]1 + fluoroform (FC(F)F): exchange of groups with methane | 0.140
2-aminothiophene (Nc1cccs1) + chlorine (ClCl) → Nc1ccc(Cl)s1 + hydrogen chloride (Cl): chlorination of the aromatic ring | -1.096
2-aminothiophene (Nc1cccs1) + chlorine (ClCl) → Nc1cc(Cl)cs1 + hydrogen chloride (Cl): chlorination of the aromatic ring | -1.221
2-aminothiophene (Nc1cccs1) + nitric acid (O[N+](=O)[O-]) → Nc1sccc1[N+](=O)[O-] + water (O): nitration of the aromatic ring with nitric acid | -1.514
2-aminothiophene (Nc1cccs1) + nitric acid (O[N+](=O)[O-]) → Nc1cc([N+](=O)[O-])cs1 + water (O): nitration of the aromatic ring with nitric acid | -1.298
C#CCC(=O)C[N+](=O)[O-] + chlorine (ClCl) → C#CC(Cl)C(=O)C[N+](=O)[O-] + hydrogen chloride (Cl): chlorination of a saturated carbon | -0.975
C#CCC(=O)C[N+](=O)[O-] + hydroxylamine (NO) → C#CCC(C[N+](=O)[O-])=NO + water (O): oxime formation | -0.603
C#CCC(=O)C[N+](=O)[O-] + methane (C) → propyne (C#CC) + CC(=O)C[N+](=O)[O-]: exchange of groups with methane | -0.028
C#CCC(=O)C[N+](=O)[O-] + 3 hydrogen ([H][H]) → C#CCC(=O)CN + 2 water (O): reduction of the nitro group with hydrogen | -4.690
C#CCC(=O)C[N+](=O)[O-] + methanol (CO) → C#CCC(O)(C[N+](=O)[O-])OC: addition of methanol to the carbonyl group | -0.655
C#CCC(=O)C[N+](=O)[O-] + hydrogen ([H][H]) → C#CCC(O)C[N+](=O)[O-]: hydrogenation of the C=O bond | -0.933
C#CCC(=O)C[N+](=O)[O-] + hydrogen cyanide (C#N) → C#CCC(O)(C#N)C[N+](=O)[O-]: addition of hydrogen cyanide to the carbonyl group | -0.568
C#CCC(=O)C[N+](=O)[O-] + methylamine (CN) → C#CCC(C[N+](=O)[O-])=NC + water (O): imine formation with methylamine | -0.126
CS(=O)(=O)OCCCc1ccccc1 + chlorine (ClCl) → CS(=O)(=O)OCCCc1ccc(Cl)cc1 + hydrogen chloride (Cl): chlorination of the aromatic ring | -1.274
CS(=O)(=O)OCCCc1ccccc1 + nitric acid (O[N+](=O)[O-]) → CS(=O)(=O)OCCCc1ccc([N+](=O)[O-])cc1 + water (O): nitration of the aromatic ring with nitric acid | -1.331
CS(=O)(=O)OCCCc1ccccc1 + nitric acid (O[N+](=O)[O-]) → CS(=O)(=O)OCCCc1cccc([N+](=O)[O-])c1 + water (O): nitration of the aromatic ring with nitric acid | -1.339
CS(=O)(=O)OCCCc1ccccc1 + water (O) → CS(=O)(=O)O + OCCCc1ccccc1: hydrolysis of the sulfonate or sulfate | 0.260
CS(=O)(=O)OCCCc1ccccc1 + chlorine (ClCl) → CS(=O)(=O)OCCC(Cl)c1ccccc1 + hydrogen chloride (Cl): chlorination of a saturated carbon | -1.267
CS(=O)(=O)OCCCc1ccccc1 + chlorine (ClCl) → CS(=O)(=O)OCCCc1ccccc1Cl + hydrogen chloride (Cl): chlorination of the aromatic ring | -1.312
CS(=O)(=O)OCCCc1ccccc1 + ammonia (N) → NCCCc1ccccc1 + CS(=O)(=O)O: exchange of methylsulfonyloxy for amino | 0.132
CS(=O)(=O)OCCCc1ccccc1 + methane (C) → CCCOS(C)(=O)=O + toluene (Cc1ccccc1): exchange of groups with methane | 0.176
CC(C)(C)OC(=O)CC(=O)O + chlorine (ClCl) → CC(C)(CCl)OC(=O)CC(=O)O + hydrogen chloride (Cl): chlorination of a saturated carbon | -1.178
CC(C)(C)OC(=O)CC(=O)O + chlorine (ClCl) → CC(C)(C)OC(=O)C(Cl)C(=O)O + hydrogen chloride (Cl): chlorination of a saturated carbon | -0.928
CC(C)(C)OC(=O)CC(=O)O → CC(=O)OC(C)(C)C + carbon dioxide (O=C=O): loss of carbon dioxide | -0.395
CC(C)(C)OC(=O)CC(=O)O + water (O) → tert-butanol (CC(C)(C)O) + malonic acid (O=C(O)CC(=O)O): hydrolysis of the C(=O)-O bond | 0.149
CC(C)(C)OC(=O)CC(=O)O + methanol (CO) → COC(=O)CC(=O)OC(C)(C)C + water (O): esterification with methanol | -0.194
CC(C)(C)OC(=O)CC(=O)O + methylamine (CN) → CNC(=O)CC(=O)OC(C)(C)C + water (O): condensation of the acid with methylamine | -0.388
CC(C)(C)OC(=O)CC(=O)O + methane (C) → ethane (CC) + CC(C)OC(=O)CC(=O)O: exchange of groups with methane | 0.203
CC(C)(CC1CC1)C(F)(F)F + chlorine (ClCl) → CC(C)(C(Cl)C1CC1)C(F)(F)F + hydrogen chloride (Cl): chlorination of a saturated carbon | -1.231
CC(C)(CC1CC1)C(F)(F)F + hydrogen ([H][H]) → CC(C)CC(C)(C)C(F)(F)F: opening of the three-membered ring with hydrogen | -1.522
CC(C)(CC1CC1)C(F)(F)F + methane (C) → CC(C)(C)CC1CC1 + fluoroform (FC(F)F): exchange of groups with methane | 0.408
CC(C)(CC1CC1)C(F)(F)F + chlorine (ClCl) → CC(CCl)(CC1CC1)C(F)(F)F + hydrogen chloride (Cl): chlorination of a saturated carbon | -1.155
CC(C)(CC1CC1)C(F)(F)F + hydrogen ([H][H]) → CCCCC(C)(C)C(F)(F)F: opening of the three-membered ring with hydrogen | -1.530